Heats of reaction (calculated, isolated molecules, 298.15 K, from a machine-learned potential, ±4 kJ/mol):

reaction: heat of reaction (kJ/mol)
N#Cc1ccc(-c2cc(-c3ccco3)[nH]n2)cc1 + chlorine (ClCl) = N#Cc1ccc(-c2cc(-c3cc(Cl)co3)[nH]n2)cc1 + hydrogen chloride (Cl): -106